**Conformers (computed, gas phase, atoms numbered as in the SMILES, hydrogens last, machine-learned potential, ±0.1 kcal/mol)**

CS(=O)(=O)c1ccc(OC(F)(F)F)c2nnc(N)c([N+](=O)[O-])c12:

| conformer | shape | energy above the lowest (kcal/mol) |
| --- | --- | --- |
| 1 | C1-S2-C5-C6 88°; C7-C8-O9-C10 -1°; C8-O9-C10-F11 61°; N16-C17-N18-H29 164°; C17-C19-N20-O21 43°; hydrogen bond N18-H···O21 2.05 Å | 0.00 |
| 2 | C1-S2-C5-C6 87°; C7-C8-O9-C10 80°; C8-O9-C10-F11 51°; N16-C17-N18-H29 6°; C17-C19-N20-O21 42°; hydrogen bond N18-H···O21 2.04 Å | 0.31 |
| 3 | C1-S2-C5-C6 88°; C7-C8-O9-C10 -115°; C8-O9-C10-F11 -1°; N16-C17-N18-H29 6°; C17-C19-N20-O21 42°; hydrogen bond N18-H···O21 2.04 Å | 1.54 |

C[S@@](=O)/C=C/C=C/[N+](=O)[O-]:

| conformer | shape | energy above the lowest (kcal/mol) |
| --- | --- | --- |
| 1 | C1-S2-C4-C5 -118°; C4-C5-C6-C7 -179°; C6-C7-N8-O9 0° | 0.00 |
| 2 | C1-S2-C4-C5 119°; C4-C5-C6-C7 178°; C6-C7-N8-O9 0° | 2.47 |
| 3 | C1-S2-C4-C5 -118°; C4-C5-C6-C7 34°; C6-C7-N8-O9 179° | 2.89 |
| 4 | C1-S2-C4-C5 -119°; C4-C5-C6-C7 -32°; C6-C7-N8-O9 180° | 3.10 |
| 5 | C1-S2-C4-C5 122°; C4-C5-C6-C7 -34°; C6-C7-N8-O9 0° | 5.28 |